## Calculated enthalpies of homolysis (gas phase, 298.15 K, ±0.02 eV)

### Cc1ccc2cccc(N)c2c1

bond: radicals formed; enthalpy of homolysis (eV)
- N-H: Cc1ccc2cccc([NH])c2c1 + [H]; 3.753
- C-H: [CH2]c1ccc2cccc(N)c2c1 + [H]; 3.833
- C-C: [CH3] + Nc1cccc2cc[c]cc12; 4.491
- C-N: Cc1ccc2ccc[c]c2c1 + [NH2]; 4.500
- C-H: Cc1[c]c2c(N)cccc2cc1 + [H]; 4.825
- C-H: Cc1[c]cc2cccc(N)c2c1 + [H]; 4.881
- C-H: Cc1ccc2c[c]cc(N)c2c1 + [H]; 4.881
- C-H: Cc1c[c]c2cccc(N)c2c1 + [H]; 4.892
- C-H: Cc1ccc2cc[c]c(N)c2c1 + [H]; 4.911
- C-H: Cc1ccc2[c]ccc(N)c2c1 + [H]; 4.936

### Cc1ccc2cccc(O)c2c1

- O-H: Cc1ccc2cccc([O])c2c1 + [H]; 3.522
- C-H: [CH2]c1ccc2cccc(O)c2c1 + [H]; 3.846
- C-C: [CH3] + Oc1cccc2cc[c]cc12; 4.495
- C-O: Cc1ccc2ccc[c]c2c1 + [OH]; 4.849
- C-H: Cc1[c]c2c(O)cccc2cc1 + [H]; 4.851
- C-H: Cc1[c]cc2cccc(O)c2c1 + [H]; 4.878
- C-H: Cc1ccc2c[c]cc(O)c2c1 + [H]; 4.891
- C-H: Cc1c[c]c2cccc(O)c2c1 + [H]; 4.900
- C-H: Cc1ccc2cc[c]c(O)c2c1 + [H]; 4.921
- C-H: Cc1ccc2[c]ccc(O)c2c1 + [H]; 4.938

### Cc1cccc2ccc(Br)cc12

- C-Br: Cc1cccc2cc[c]cc12 + [Br]; 3.571
- C-H: [CH2]c1cccc2ccc(Br)cc12 + [H]; 3.856
- C-C: [CH3] + Brc1ccc2ccc[c]c2c1; 4.513
- C-H: Cc1[c]ccc2ccc(Br)cc12 + [H]; 4.887
- C-H: Cc1c[c]cc2ccc(Br)cc12 + [H]; 4.892
- C-H: Cc1cccc2[c]cc(Br)cc12 + [H]; 4.903
- C-H: Cc1cc[c]c2ccc(Br)cc12 + [H]; 4.919
- C-H: Cc1cccc2ccc(Br)[c]c12 + [H]; 4.919
- C-H: Cc1cccc2c[c]c(Br)cc12 + [H]; 4.952

### Cc1cccc2ccc(C(C)C)cc12

- C-C: C[CH]c1ccc2cccc(C)c2c1 + [CH3]; 3.273
- C-H: C[C](C)c1ccc2cccc(C)c2c1 + [H]; 3.732
- C-H: [CH2]c1cccc2ccc(C(C)C)cc12 + [H]; 3.851
- C-C: Cc1cccc2cc[c]cc12 + C[CH]C; 4.382
- C-H: [CH2]C(C)c1ccc2cccc(C)c2c1 + [H]; 4.403
- C-C: [CH3] + CC(C)c1ccc2ccc[c]c2c1; 4.490
- C-H: Cc1cccc2c[c]c(C(C)C)cc12 + [H]; 4.858
- C-H: Cc1cccc2ccc(C(C)C)[c]c12 + [H]; 4.859
- C-H: Cc1[c]ccc2ccc(C(C)C)cc12 + [H]; 4.880
- C-H: Cc1c[c]cc2ccc(C(C)C)cc12 + [H]; 4.884
- C-H: Cc1cccc2[c]cc(C(C)C)cc12 + [H]; 4.887
- C-H: Cc1cc[c]c2ccc(C(C)C)cc12 + [H]; 4.908

### Cc1cccc2ccc(C(N)=O)cc12

- C-H: [CH2]c1cccc2ccc(C(N)=O)cc12 + [H]; 3.850
- C-N: Cc1cccc2ccc([C]=O)cc12 + [NH2]; 4.226
- C-C: Cc1cccc2cc[c]cc12 + N[C]=O; 4.371
- C-C: [CH3] + NC(=O)c1ccc2ccc[c]c2c1; 4.498
- N-H: Cc1cccc2ccc(C([NH])=O)cc12 + [H]; 4.766
- C-H: Cc1cccc2ccc(C(N)=O)[c]c12 + [H]; 4.783
- C-H: Cc1cccc2c[c]c(C(N)=O)cc12 + [H]; 4.807
- C-H: Cc1c[c]cc2ccc(C(N)=O)cc12 + [H]; 4.885
- C-H: Cc1[c]ccc2ccc(C(N)=O)cc12 + [H]; 4.890
- C-H: Cc1cccc2[c]cc(C(N)=O)cc12 + [H]; 4.904
- C-H: Cc1cc[c]c2ccc(C(N)=O)cc12 + [H]; 4.917

### Cc1cccc2ccc(C3CC3)cc12

- C-H: [CH2]c1cccc2ccc(C3CC3)cc12 + [H]; 3.848
- C-H: Cc1cccc2ccc([C]3CC3)cc12 + [H]; 4.190
- C-C: [CH3] + [c]1cccc2ccc(C3CC3)cc12; 4.491
- C-H: Cc1cccc2ccc(C3[CH]C3)cc12 + [H]; 4.690
- C-H: Cc1cccc2ccc(C3CC3)[c]c12 + [H]; 4.857
- C-H: Cc1cccc2c[c]c(C3CC3)cc12 + [H]; 4.859
- C-H: Cc1[c]ccc2ccc(C3CC3)cc12 + [H]; 4.879
- C-H: Cc1c[c]cc2ccc(C3CC3)cc12 + [H]; 4.886
- C-H: Cc1cccc2[c]cc(C3CC3)cc12 + [H]; 4.890
- C-C: Cc1cccc2cc[c]cc12 + [CH]1CC1; 4.893
- C-H: Cc1cc[c]c2ccc(C3CC3)cc12 + [H]; 4.907

### Cc1cccc2ccc(C=O)cc12

- C-H: [CH2]c1cccc2ccc(C=O)cc12 + [H]; 3.852
- C-H: Cc1cccc2ccc([C]=O)cc12 + [H]; 3.944
- C-C: Cc1cccc2cc[c]cc12 + [CH]=O; 4.331
- C-C: [CH3] + O=Cc1ccc2ccc[c]c2c1; 4.510
- C-H: Cc1c[c]cc2ccc(C=O)cc12 + [H]; 4.889
- C-H: Cc1[c]ccc2ccc(C=O)cc12 + [H]; 4.894
- C-H: Cc1cccc2ccc(C=O)[c]c12 + [H]; 4.896
- C-H: Cc1cccc2[c]cc(C=O)cc12 + [H]; 4.902
- C-H: Cc1cc[c]c2ccc(C=O)cc12 + [H]; 4.923
- C-H: Cc1cccc2c[c]c(C=O)cc12 + [H]; 4.952

### Cc1cccc2ccc(Cl)cc12

- C-H: [CH2]c1cccc2ccc(Cl)cc12 + [H]; 3.856
- C-Cl: Cc1cccc2cc[c]cc12 + [Cl]; 4.212
- C-C: [CH3] + Clc1ccc2ccc[c]c2c1; 4.511
- C-H: Cc1[c]ccc2ccc(Cl)cc12 + [H]; 4.887
- C-H: Cc1c[c]cc2ccc(Cl)cc12 + [H]; 4.893
- C-H: Cc1cccc2[c]cc(Cl)cc12 + [H]; 4.907
- C-H: Cc1cc[c]c2ccc(Cl)cc12 + [H]; 4.918
- C-H: Cc1cccc2ccc(Cl)[c]c12 + [H]; 4.943
- C-H: Cc1cccc2c[c]c(Cl)cc12 + [H]; 4.969